# Enthalpies of isomers (computed, gas phase, 298.15 K, ±0.3 kcal/mol)

## C14H14O3

| isomer | relative enthalpy (kcal/mol) |
| --- | --- |
| CC#C[C@H]1COC(=O)[C@@H]1c1ccc(OC)cc1 | 0.0 |
| CC#C[C@H]1COC(=O)[C@H]1c1ccc(OC)cc1 | 1.0 |

## C14H15N5O

| isomer | relative enthalpy (kcal/mol) |
| --- | --- |
| CC(C)(C)Oc1cnc(/C=N/c2cc[nH]c2)c(C#N)n1 | 0.0 |
| CC(C)(C)Oc1cnc(/C=N\c2cc[nH]c2)c(C#N)n1 | 5.9 |